**Calculated geometry (isolated molecules, Å, at the energy minimum)**

26
C7H14N2O3
H -0.494 -1.012 1.562
H 0.437 2.732 -0.448
C 1.116 -2.121 0.678
H -1.341 -0.679 -2.772
C 0.755 1.022 2.491
O -2.230 1.130 -1.433
C -0.351 -0.668 -2.327
N -0.058 0.686 -1.901
H -1.237 2.963 0.110
H 0.875 0.854 -1.564
H 0.389 -0.975 -3.063
C 0.579 -1.162 1.709
C -0.302 -1.596 -1.140
H -2.110 -2.075 -1.107
H 0.731 -1.595 2.706
H -0.303 1.221 2.293
C -1.057 1.452 -1.367
C -0.608 2.752 -0.750
H 0.857 0.688 3.528
H -0.747 3.550 -1.477
H 0.615 -3.083 0.769
H 1.325 1.937 2.355
N -1.248 -2.242 -0.599
O 0.952 -1.602 -0.643
H 2.190 -2.240 0.796
O 1.268 0.065 1.593
SMILES: COCCOC(=N)CNC(C)=O

14
C4H4FN3OS
C -0.025 -0.341 0.314
S 0.374 3.011 -1.546
C 0.044 1.059 -0.203
H -0.996 -0.512 0.784
H 0.703 -0.471 1.120
C 0.214 -1.376 -0.739
N 0.446 1.383 -1.415
O -0.087 -2.899 0.822
N -0.176 3.362 -0.049
H -0.073 -3.858 0.849
H 0.425 -1.084 -1.758
N 0.190 -2.633 -0.527
F -0.735 2.142 1.797
C -0.304 2.218 0.551
SMILES: O/N=C\Cc1nsnc1F

24
C7H12FNO3
H 1.130 -2.238 -0.242
C -0.240 -0.742 0.324
H -0.271 0.782 -1.837
H -2.324 -1.281 1.869
H 3.284 2.393 1.011
O 1.687 1.595 -0.396
H -2.389 1.940 -1.319
H 3.203 -0.984 0.088
O 3.284 1.440 1.166
H -1.668 0.305 2.285
C -1.480 -0.765 2.321
C 1.077 -1.149 -0.279
H -3.300 0.466 -1.719
H 1.112 -0.844 -1.321
H -1.172 -0.683 -2.269
O -0.273 -1.084 1.632
F -2.388 1.392 -3.257
C 2.350 0.919 0.347
N -1.236 -0.185 -0.220
C 2.268 -0.576 0.476
H -1.326 -1.097 3.342
C -2.390 1.030 -1.917
C -1.165 0.196 -1.620
H 2.227 -0.831 1.533
SMILES: CO/C(CCC(=O)O)=N/CCF

24
C7H12FNO3
O 1.969 -0.072 -0.353
O -3.412 -0.163 -0.437
H 3.629 -0.295 -1.458
N 0.050 0.108 0.858
O -1.835 -1.314 -1.531
H -1.980 1.591 -2.001
F 0.511 -1.163 4.210
H -3.807 -1.044 -0.447
C -0.041 0.857 -1.431
H 1.216 -1.441 1.694
C -0.165 -0.632 3.120
H 0.095 0.206 -2.294
H -0.976 -1.311 2.861
H 1.624 0.171 2.262
H 0.421 1.816 -1.674
C -1.522 1.047 -1.173
H 2.144 -0.754 -2.311
C 0.793 -0.472 1.964
C -2.230 -0.275 -1.070
H -0.581 0.330 3.415
C 2.592 -0.030 -1.632
H 2.545 0.966 -2.070
H -1.701 1.611 -0.262
C 0.659 0.265 -0.240
SMILES: CO/C(CCC(=O)O)=N\CCF

16
C4H9BrOS
O -1.391 -0.579 0.718
H -3.366 -0.983 0.655
H 0.354 1.154 1.414
H 0.961 -0.484 1.664
H 2.748 1.113 0.980
H 1.536 1.078 -2.033
C 2.087 0.666 0.241
S 1.932 1.916 -1.068
H -2.790 0.053 -0.673
Br 0.396 -1.780 -1.078
H 2.590 -0.205 -0.170
C -2.560 -0.814 -0.051
C 0.777 0.283 0.910
H -0.546 0.493 -0.806
C -0.300 -0.218 -0.018
H -2.429 -1.692 -0.684
SMILES: CO[C@H](Br)CCS